**Computed conformers of NC(=O)c1cnccc1O (gas phase, atoms numbered as in the SMILES, hydrogens last, machine-learned potential, ±0.4 kJ/mol)**

conformer: shape | relative energy (kJ/mol)
- 1: H11-N1-C2-O3 172°; N1-C2-C4-C5 -3°; C8-C9-O10-H16 -179°; hydrogen bond O10-H···O3 1.67 Å | 0.00
- 2: H11-N1-C2-O3 -1°; N1-C2-C4-C5 179°; C8-C9-O10-H16 0° | 30.74